# Conformers, calculated (isolated molecules, atoms numbered as in the SMILES, hydrogens last, from a machine-learned potential, ±0.1 kcal/mol)

## F[C@H](Oc1cc(Cl)[nH]n1)O[C@H]1CC[C@H]2CCN[C@@H]2O1

conformer	shape	ΔE (kcal/mol)
1	F1-C2-O3-C4 175°; C2-O3-C4-C5 136°; F1-C2-O10-C11 -99°; C2-O10-C11-C12 163°; O10 on C11 axial; C15 on C14 equatorial; N17 on C18 equatorial	0.00
2	F1-C2-O3-C4 90°; C2-O3-C4-C5 -46°; F1-C2-O10-C11 -142°; C2-O10-C11-C12 -175°; O10 on C11 axial; C15 on C14 equatorial; N17 on C18 equatorial	0.75
3	F1-C2-O3-C4 85°; C2-O3-C4-C5 174°; F1-C2-O10-C11 -140°; C2-O10-C11-C12 177°; O10 on C11 axial; C15 on C14 equatorial; N17 on C18 equatorial	1.07
4	F1-C2-O3-C4 159°; C2-O3-C4-C5 178°; F1-C2-O10-C11 -78°; C2-O10-C11-C12 167°; O10 on C11 axial; C15 on C14 equatorial; N17 on C18 equatorial	1.14
5	F1-C2-O3-C4 79°; C2-O3-C4-C5 -178°; F1-C2-O10-C11 -71°; C2-O10-C11-C12 172°; O10 on C11 axial; C15 on C14 equatorial; N17 on C18 equatorial	1.73

## F[C@H](Oc1ccccc1)[C@H]1O[C@@H]2SCS[C@H]2CS1

conformer	shape	ΔE (kcal/mol)
1	F1-C2-O3-C4 83°; C2-O3-C4-C5 -105°; F1-C2-C10-O11 52°; C2 on C10 axial; S13 on C12 equatorial; S15 on C16 equatorial	0.00
2	F1-C2-O3-C4 -73°; C2-O3-C4-C5 -126°; F1-C2-C10-O11 160°; C2 on C10 axial; S13 on C12 equatorial; S15 on C16 equatorial	0.69
3	F1-C2-O3-C4 150°; C2-O3-C4-C5 14°; F1-C2-C10-O11 -86°; C2 on C10 axial; S13 on C12 equatorial; S15 on C16 equatorial	1.91
4	F1-C2-O3-C4 -68°; C2-O3-C4-C5 -106°; F1-C2-C10-O11 -89°; C2 on C10 axial; S13 on C12 equatorial; S15 on C16 equatorial	2.62

## F[C@H](Oc1ccccc1)[C@H]1O[C@@H]2SCS[C@@H]2CS1

conformer	shape	ΔE (kcal/mol)
1	F1-C2-O3-C4 -77°; C2-O3-C4-C5 -122°; F1-C2-C10-O11 180°; C2 on C10 equatorial; S13 on C12 axial; S15 on C16 equatorial	0.00
2	F1-C2-O3-C4 77°; C2-O3-C4-C5 -16°; F1-C2-C10-O11 -68°; C2 on C10 equatorial; S13 on C12 axial; S15 on C16 equatorial	0.01
3	F1-C2-O3-C4 79°; C2-O3-C4-C5 162°; F1-C2-C10-O11 64°; C2 on C10 equatorial; S13 on C12 axial; S15 on C16 equatorial	0.65
4	F1-C2-O3-C4 77°; C2-O3-C4-C5 -18°; F1-C2-C10-O11 -66°	1.29
5	F1-C2-O3-C4 78°; C2-O3-C4-C5 -19°; F1-C2-C10-O11 55°; C2 on C10 axial; S13 on C12 equatorial; S15 on C16 axial	1.87

## F[C@H](c1ccncc1)N(C#Cc1nnns1)c1ccccc1

conformer	shape	ΔE (kcal/mol)
1	F1-C2-C3-C4 -168°; F1-C2-N9-C10 -97°; C2-N9-C17-C18 153°	0.00
2	F1-C2-C3-C4 -166°; F1-C2-N9-C10 -100°; C2-N9-C17-C18 155°	0.03
3	F1-C2-C3-C4 -18°; F1-C2-N9-C10 -79°; C2-N9-C17-C18 -86°	1.32

## F[C@H](c1snnc1Cl)C(F)(F)F

conformer	shape	ΔE (kcal/mol)
1	F1-C2-C3-S4 -40°; F1-C2-C9-F10 -59°	0.00
2	F1-C2-C3-S4 140°; F1-C2-C9-F10 -58°	2.67

## FC1(Br)CCC1

conformer	shape	ΔE (kcal/mol)
1	differs in other angles	0.00
2	differs in other angles	1.04